Calculated effects of one substituent (isolated molecules, 298.15 K, machine-learned potential, ±0.5 kcal/mol)

**Bond dissociation enthalpy**

substituent: molecule | product | bond dissociation enthalpy (kcal/mol)
amino: NCOc1cccc(C(F)(F)F)c1 | NCOc1[c]ccc(C(F)(F)F)c1 + [H] | 112.3
dimethylamino: CN(C)COc1cccc(C(F)(F)F)c1 | CN(C)COc1[c]ccc(C(F)(F)F)c1 + [H] | 112.8
carboxy: O=C(O)COc1cccc(C(F)(F)F)c1 | O=C(O)COc1[c]ccc(C(F)(F)F)c1 + [H] | 112.9
H: COc1cccc(C(F)(F)F)c1 | COc1[c]ccc(C(F)(F)F)c1 + [H] | 113.3
methylsulfonyl: CS(=O)(=O)COc1cccc(C(F)(F)F)c1 | CS(=O)(=O)COc1[c]ccc(C(F)(F)F)c1 + [H] | 113.4

allyl: C=CCC(O)CB(O)O | C=CCC(O)[CH]B(O)O + [H] | 94.0
H: OCCB(O)O | OC[CH]B(O)O + [H] | 95.2
4-methoxyphenyl: COc1ccc(C(O)CB(O)O)cc1 | COc1ccc(C(O)[CH]B(O)O)cc1 + [H] | 95.8
propynyl: CC#CC(O)CB(O)O | CC#CC(O)[CH]B(O)O + [H] | 96.9
hydroxymethyl: OCC(O)CB(O)O | OCC(O)[CH]B(O)O + [H] | 97.0

**Hydrogenation of the C=C bond with [H][H]**

substituent: molecule | product | reaction enthalpy (kcal/mol)
propynyl: C=C(O)CC#CC | CC#CCC(C)O | -27.5
cyclopropyl: C=C(O)CC1CC1 | CC(O)CC1CC1 | -25.9
H: C=C(C)O | CC(C)O | -24.7
cyclobutyl: C=C(O)CC1CCC1 | CC(O)CC1CCC1 | -24.4
2-oxopropyl: C=C(O)CCC(C)=O | CC(=O)CCC(C)O | -24.1